Bond lengths and angles (calculated, gas phase, atoms numbered as in the SMILES, hydrogens last)

CCc1ccc2cc(CN)oc2c1:

bond: length (Å)
C1-C2: 1.528
C2-C3: 1.505
C3:C4: 1.407
C4:C5: 1.386
C5:C6: 1.397
C6:C7: 1.441
C7:C8: 1.354
C8-C9: 1.488
C9-N10: 1.462
C8:O11: 1.376
O11:C12: 1.365
C12:C13: 1.385
C13:C3: 1.392
C12:C6: 1.396

angle: value (degrees)
C1-C2-C3: 112.0
C2-C3-C4: 119.9
C2-C3-C13: 120.3
C4-C3-C13: 119.8
C3-C4-C5: 122.2
C4-C5-C6: 118.4
C5-C6-C7: 136.1
C5-C6-C12: 118.6
C7-C6-C12: 105.3
C6-C7-C8: 106.4
C7-C8-C9: 133.0
C7-C8-O11: 111.5
C9-C8-O11: 115.5
C8-C9-N10: 115.1

CSCOS(C)(=O)=O:

bond: length (Å)
C1-S2: 1.801
S2-C3: 1.773
C3-O4: 1.453
O4-S5: 1.587
S5-C6: 1.752
S5=O7: 1.426
S5=O8: 1.425

angle: value (degrees)
C1-S2-C3: 98.6
S2-C3-O4: 109.5
C3-O4-S5: 114.2
O4-S5-C6: 97.5
O4-S5-O7: 109.1
O4-S5-O8: 109.0
C6-S5-O7: 109.8
C6-S5-O8: 110.1
O7-S5-O8: 119.2

COc1ccc(COB(O)O)cc1:

bond: length (Å)
C1-O2: 1.414
O2-C3: 1.360
C3:C4: 1.391
C4:C5: 1.395
C5:C6: 1.388
C6-C7: 1.499
C7-O8: 1.432
O8-B9: 1.359
B9-O10: 1.367
B9-O11: 1.368
C6:C12: 1.398
C12:C13: 1.382
C13:C3: 1.397

angle: value (degrees)
C1-O2-C3: 116.9
O2-C3-C4: 124.4
O2-C3-C13: 115.7
C4-C3-C13: 119.9
C3-C4-C5: 119.4
C4-C5-C6: 121.4
C5-C6-C7: 121.0
C5-C6-C12: 118.4
C7-C6-C12: 120.6
C6-C7-O8: 111.6
C7-O8-B9: 120.0
O8-B9-O10: 121.0
O8-B9-O11: 119.7
O10-B9-O11: 119.3